Calculated bond strengths (isolated molecules, 298.15 K, ±2 kJ/mol)

OCCCc1ccc(Cl)cc1:

{"bond": "C-C", "radicals_formed": "[CH2]CO + [CH2]c1ccc(Cl)cc1", "bond_dissociation_enthalpy_kj_per_mol": 327}
{"bond": "C-H", "radicals_formed": "OCC[CH]c1ccc(Cl)cc1 + [H] (hydrogen atom)", "bond_dissociation_enthalpy_kj_per_mol": 366}
{"bond": "C-C", "radicals_formed": "[CH2]O + [CH2]Cc1ccc(Cl)cc1", "bond_dissociation_enthalpy_kj_per_mol": 367}
{"bond": "C-O", "radicals_formed": "[OH] (hydroxyl radical) + [CH2]CCc1ccc(Cl)cc1", "bond_dissociation_enthalpy_kj_per_mol": 397}
{"bond": "C-H", "radicals_formed": "O[CH]CCc1ccc(Cl)cc1 + [H] (hydrogen atom)", "bond_dissociation_enthalpy_kj_per_mol": 399}
{"bond": "C-Cl", "radicals_formed": "OCCCc1cc[c]cc1 + [Cl] (chlorine atom)", "bond_dissociation_enthalpy_kj_per_mol": 407}
{"bond": "C-H", "radicals_formed": "OC[CH]Cc1ccc(Cl)cc1 + [H] (hydrogen atom)", "bond_dissociation_enthalpy_kj_per_mol": 418}
{"bond": "C-C", "radicals_formed": "[CH2]CCO + Clc1cc[c]cc1", "bond_dissociation_enthalpy_kj_per_mol": 437}
{"bond": "O-H", "radicals_formed": "[O]CCCc1ccc(Cl)cc1 + [H] (hydrogen atom)", "bond_dissociation_enthalpy_kj_per_mol": 440}
{"bond": "C-H", "radicals_formed": "OCCCc1[c]cc(Cl)cc1 + [H] (hydrogen atom)", "bond_dissociation_enthalpy_kj_per_mol": 471}
{"bond": "C-H", "radicals_formed": "OCCCc1c[c]c(Cl)cc1 + [H] (hydrogen atom)", "bond_dissociation_enthalpy_kj_per_mol": 478}

CS(=O)(=O)c1ccc(C=O)cn1:

{"bond": "C-S", "radicals_formed": "[CH3] (methyl radical) + O=Cc1ccc([S](=O)=O)nc1", "bond_dissociation_enthalpy_kj_per_mol": 307}
{"bond": "C-S", "radicals_formed": "C[S](=O)=O + O=Cc1cc[c]nc1", "bond_dissociation_enthalpy_kj_per_mol": 316}
{"bond": "C-H", "radicals_formed": "CS(=O)(=O)c1ccc([C]=O)cn1 + [H] (hydrogen atom)", "bond_dissociation_enthalpy_kj_per_mol": 383}
{"bond": "C-C", "radicals_formed": "CS(=O)(=O)c1cc[c]cn1 + [CH]=O (formyl radical)", "bond_dissociation_enthalpy_kj_per_mol": 410}
{"bond": "C-H", "radicals_formed": "[CH2]S(=O)(=O)c1ccc(C=O)cn1 + [H] (hydrogen atom)", "bond_dissociation_enthalpy_kj_per_mol": 438}
{"bond": "C-H", "radicals_formed": "CS(=O)(=O)c1ccc(C=O)[c]n1 + [H] (hydrogen atom)", "bond_dissociation_enthalpy_kj_per_mol": 455}
{"bond": "C-H", "radicals_formed": "CS(=O)(=O)c1c[c]c(C=O)cn1 + [H] (hydrogen atom)", "bond_dissociation_enthalpy_kj_per_mol": 474}
{"bond": "C-H", "radicals_formed": "CS(=O)(=O)c1[c]cc(C=O)cn1 + [H] (hydrogen atom)", "bond_dissociation_enthalpy_kj_per_mol": 486}